Bonds broken and formed (computed, isolated molecules, 298.15 K, bond dissociation enthalpies in kJ/mol, ±1.9 kJ/mol)

C[Si](C)(C)C[SiH3] + BrBr -> C[Si](C)(C)C[SiH2]Br + Br: ΔH -189.6 kJ/mol
  broken: Si-H in C[Si](C)(C)C[SiH3] 383.7, Br-Br in BrBr 192.5
  formed: Si-Br in C[Si](C)(C)C[SiH2]Br 401.1, H-Br in Br 364.7

FC(F)(F)C[SiH3] + ClCl -> FC(F)(F)C([SiH3])Cl + Cl: ΔH -92.6 kJ/mol
  broken: C-H in FC(F)(F)C[SiH3] 424.5, Cl-Cl in ClCl 242.0
  formed: C-Cl in FC(F)(F)C([SiH3])Cl 328.0, H-Cl in Cl 431.1